A relaxed molecule: computed positions (Å); atoms in the order of the SMILES, hydrogens last

N#CC/C(=C\[SiH3])C1CC1

{"atoms": ["N", "C", "C", "C", "C", "Si", "C", "C", "C", "H", "H", "H", "H", "H", "H", "H", "H", "H", "H", "H"],
 "positions": [[3.456, -0.305, 1.127], [2.417, 0.196, 1.061], [1.091, 0.814, 0.96], [0.14, -0.051, 0.158], [-0.976, -0.584, 0.676], [-1.664, -0.48, 2.398], [0.562, -0.228, -1.257], [0.164, 0.82, -2.271], [-0.407, -0.569, -2.344], [1.214, 1.776, 0.458], [0.721, 1.001, 1.964], [-1.561, -1.192, -0.01], [-0.914, 0.464, 3.247], [-3.071, -0.041, 2.33], [-1.626, -1.816, 3.025], [1.566, -0.616, -1.372], [-0.499, 1.602, -1.929], [0.894, 1.119, -3.006], [-0.061, -1.221, -3.131], [-1.447, -0.687, -2.081]]}

Bonds of each atom but hydrogen, with their lengths:
N1: C2 1.155
C2: N1 1.155, C3 1.466
C3: C2 1.466, C4 1.515, H10 1.092, H11 1.086
C4: C3 1.515, C5 1.341, C7 1.487
C5: C4 1.341, Si6 1.857, H12 1.087
Si6: C5 1.857, H13 1.475, H14 1.475, H15 1.476
C7: C4 1.487, C8 1.512, C9 1.496, H16 1.082
C8: C7 1.512, C9 1.504, H17 1.081, H18 1.078
C9: C7 1.496, C8 1.504, H19 1.079, H20 1.079